# Bond lengths and angles, computed (isolated molecules, atoms numbered as in the SMILES, hydrogens last)

## CS(=O)(=O)[C@@H](O)/C=C/c1ccco1

bond: length (Å)
- C1-S2: 1.764
- S2=O3: 1.440
- S2=O4: 1.433
- S2-C5: 1.814
- C5-O6: 1.397
- C5-C7: 1.487
- C7=C8: 1.338
- C8-C9: 1.441
- C9:C10: 1.363
- C10:C11: 1.429
- C11:C12: 1.355
- C12:O13: 1.359
- O13:C9: 1.364
- C1-H14: 1.087
- C1-H15: 1.087
- C1-H16: 1.085
- C5-H17: 1.098
- O6-H18: 0.964
- C7-H19: 1.082
- C8-H20: 1.081
- C10-H21: 1.076
- C11-H22: 1.075
- C12-H23: 1.074

angle: value (degrees)
- C1-S2-O3: 108.1
- C1-S2-O4: 109.4
- C1-S2-C5: 104.6
- O3-S2-O4: 120.4
- O3-S2-C5: 105.0
- O4-S2-C5: 108.3
- S2-C5-O6: 108.8
- S2-C5-C7: 111.4
- O6-C5-C7: 111.8
- C5-C7-C8: 122.6
- C7-C8-C9: 124.2
- C8-C9-C10: 131.7
- C8-C9-O13: 118.4
- C10-C9-O13: 109.9

## CS(=O)(=O)[C@@H](O)/C=C\c1ccncc1

bond: length (Å)
- C1-S2: 1.764
- S2=O3: 1.434
- S2=O4: 1.439
- S2-C5: 1.817
- C5-O6: 1.403
- C5-C7: 1.488
- C7=C8: 1.339
- C8-C9: 1.471
- C9:C10: 1.397
- C10:C11: 1.387
- C11:N12: 1.337
- N12:C13: 1.334
- C13:C14: 1.392
- C14:C9: 1.394
- C1-H15: 1.087
- C1-H16: 1.086
- C1-H17: 1.087
- C5-H18: 1.095
- O6-H19: 0.965
- C7-H20: 1.083
- C8-H21: 1.084
- C10-H22: 1.082
- C11-H23: 1.082
- C13-H24: 1.082
- C14-H25: 1.081

angle: value (degrees)
- C1-S2-O3: 109.0
- C1-S2-O4: 108.1
- C1-S2-C5: 104.7
- O3-S2-O4: 120.1
- O3-S2-C5: 109.2
- O4-S2-C5: 104.8
- S2-C5-O6: 107.5
- S2-C5-C7: 113.3
- O6-C5-C7: 108.3
- C5-C7-C8: 126.8
- C7-C8-C9: 127.9
- C8-C9-C10: 118.9
- C8-C9-C14: 123.8
- C10-C9-C14: 117.3

## CS(=O)(=O)/C=C\[C@@H](O)CC#N

bond: length (Å)
- C1-S2: 1.760
- S2=O3: 1.444
- S2=O4: 1.430
- S2-C5: 1.767
- C5=C6: 1.334
- C6-C7: 1.504
- C7-O8: 1.397
- C7-C9: 1.534
- C9-C10: 1.463
- C10#N11: 1.156
- C1-H12: 1.086
- C1-H13: 1.088
- C1-H14: 1.086
- C5-H15: 1.081
- C6-H16: 1.087
- C7-H17: 1.098
- O8-H18: 0.970
- C9-H19: 1.088
- C9-H20: 1.089

angle: value (degrees)
- C1-S2-O3: 108.5
- C1-S2-O4: 108.8
- C1-S2-C5: 105.1
- O3-S2-O4: 118.9
- O3-S2-C5: 109.0
- O4-S2-C5: 105.8
- S2-C5-C6: 129.0
- C5-C6-C7: 132.0
- C6-C7-O8: 117.0
- C6-C7-C9: 109.3
- O8-C7-C9: 105.7
- C7-C9-C10: 110.5
- C9-C10-N11: 177.6